Conformers (calculated, gas phase, atoms numbered as in the SMILES, hydrogens last, ±0.4 kJ/mol)

**C[S@@](=O)[C@@H](O)[C@H](O)CC(=O)O**

| conformer | shape | ΔE (kJ/mol) |
| --- | --- | --- |
| 1 | C1-S2-C4-O5 160°; S2-C4-O5-H16 86°; S2-C4-C6-O7 -75°; C4-C6-O7-H18 68°; C4-C6-C8-C9 -72°; hydrogen bond O5-H···O7 2.08 Å; hydrogen bond O7-H···O3 1.91 Å | 0.0 |
| 2 | C1-S2-C4-O5 60°; S2-C4-O5-H16 157°; S2-C4-C6-O7 -172°; C4-C6-O7-H18 -91°; C4-C6-C8-C9 56°; hydrogen bond O5-H···O7 2.15 Å; hydrogen bond O7-H···O10 2.11 Å; hydrogen bond O11-H···O3 1.76 Å | 3.0 |
| 3 | C1-S2-C4-O5 66°; S2-C4-O5-H16 84°; S2-C4-C6-O7 -76°; C4-C6-O7-H18 -177°; C4-C6-C8-C9 175°; hydrogen bond O5-H···O7 2.07 Å; hydrogen bond O7-H···O10 2.00 Å | 5.9 |
| 4 | C1-S2-C4-O5 61°; S2-C4-O5-H16 146°; S2-C4-C6-O7 -161°; C4-C6-O7-H18 175°; C4-C6-C8-C9 179°; hydrogen bond O5-H···O7 1.99 Å; hydrogen bond O7-H···O10 2.05 Å | 9.6 |
| 5 | C1-S2-C4-O5 162°; S2-C4-O5-H16 87°; S2-C4-C6-O7 -73°; C4-C6-O7-H18 68°; C4-C6-C8-C9 -172°; hydrogen bond O5-H···O7 2.09 Å; hydrogen bond O7-H···O3 1.91 Å | 10.3 |

**C[S@@](=O)[C@H](O)[C@@H](O)CC(=O)O**

| conformer | shape | ΔE (kJ/mol) |
| --- | --- | --- |
| 1 | C1-S2-C4-O5 -45°; S2-C4-O5-H16 -82°; S2-C4-C6-O7 76°; C4-C6-O7-H18 -59°; C4-C6-C8-C9 70°; hydrogen bond O5-H···O7 2.11 Å; hydrogen bond O7-H···O3 1.89 Å | 0.0 |
| 2 | C1-S2-C4-O5 -80°; S2-C4-O5-H16 -24°; S2-C4-C6-O7 -66°; C4-C6-O7-H18 -176°; C4-C6-C8-C9 178°; hydrogen bond O5-H···O3 1.87 Å; hydrogen bond O7-H···O10 2.06 Å | 4.4 |
| 3 | C1-S2-C4-O5 -82°; S2-C4-O5-H16 -26°; S2-C4-C6-O7 177°; C4-C6-O7-H18 -47°; C4-C6-C8-C9 -50°; hydrogen bond O5-H···O3 1.89 Å; hydrogen bond O7-H···O5 2.30 Å | 8.2 |
| 4 | C1-S2-C4-O5 -43°; S2-C4-O5-H16 -86°; S2-C4-C6-O7 78°; C4-C6-O7-H18 -62°; C4-C6-C8-C9 66°; hydrogen bond O5-H···O7 2.07 Å; hydrogen bond O7-H···O3 1.90 Å | 8.7 |
| 5 | C1-S2-C4-O5 -43°; S2-C4-O5-H16 -86°; S2-C4-C6-O7 77°; C4-C6-O7-H18 -62°; C4-C6-C8-C9 -177°; hydrogen bond O5-H···O7 2.08 Å; hydrogen bond O7-H···O3 1.91 Å | 8.8 |

**COc1ccc(COS(C)(=O)=O)cc1**

| conformer | shape | ΔE (kJ/mol) |
| --- | --- | --- |
| 1 | C1-O2-C3-C4 179°; C5-C6-C7-O8 72°; C6-C7-O8-S9 74°; C7-O8-S9-C10 -93° | 0.0 |
| 2 | C1-O2-C3-C4 0°; C5-C6-C7-O8 95°; C6-C7-O8-S9 177°; C7-O8-S9-C10 180° | 7.3 |
| 3 | C1-O2-C3-C4 0°; C5-C6-C7-O8 89°; C6-C7-O8-S9 -179°; C7-O8-S9-C10 -180° | 7.4 |
| 4 | C1-O2-C3-C4 0°; C5-C6-C7-O8 108°; C6-C7-O8-S9 124°; C7-O8-S9-C10 -175° | 8.3 |
| 5 | C1-O2-C3-C4 180°; C5-C6-C7-O8 94°; C6-C7-O8-S9 114°; C7-O8-S9-C10 -173° | 8.7 |

**CCCC(=O)N(C)C[N+](=O)[O-]**

| conformer | shape | ΔE (kJ/mol) |
| --- | --- | --- |
| 1 | C1-C2-C3-C4 -72°; C2-C3-C4-O5 -8°; C3-C4-N6-C7 -12°; C4-N6-C8-N9 83°; N6-C8-N9-O10 177° | 0.0 |
| 2 | C1-C2-C3-C4 -180°; C2-C3-C4-O5 1°; C3-C4-N6-C7 13°; C4-N6-C8-N9 -82°; N6-C8-N9-O10 2° | 0.0 |
| 3 | C1-C2-C3-C4 72°; C2-C3-C4-O5 6°; C3-C4-N6-C7 -14°; C4-N6-C8-N9 81°; N6-C8-N9-O10 178° | 0.1 |
| 4 | C1-C2-C3-C4 176°; C2-C3-C4-O5 -94°; C3-C4-N6-C7 -12°; C4-N6-C8-N9 81°; N6-C8-N9-O10 180° | 3.2 |
| 5 | C1-C2-C3-C4 72°; C2-C3-C4-O5 7°; C3-C4-N6-C7 172°; C4-N6-C8-N9 81°; N6-C8-N9-O10 171° | 3.6 |

**O=C(O)[C@@H](Oc1ccccc1)c1ccccc1**

| conformer | shape | ΔE (kJ/mol) |
| --- | --- | --- |
| 1 | O1-C2-O3-H18 0°; O1-C2-C4-O5 149°; C2-C4-O5-C6 -68°; C4-O5-C6-C7 180°; C2-C4-C12-C13 -86° | 0.0 |
| 2 | O1-C2-O3-H18 0°; O1-C2-C4-O5 147°; C2-C4-O5-C6 -165°; C4-O5-C6-C7 -3°; C2-C4-C12-C13 -95° | 2.2 |
| 3 | O1-C2-O3-H18 -177°; O1-C2-C4-O5 156°; C2-C4-O5-C6 -78°; C4-O5-C6-C7 -170°; C2-C4-C12-C13 65° | 2.8 |
| 4 | O1-C2-O3-H18 -2°; O1-C2-C4-O5 -22°; C2-C4-O5-C6 -73°; C4-O5-C6-C7 111°; C2-C4-C12-C13 94° | 6.9 |
| 5 | O1-C2-O3-H18 -176°; O1-C2-C4-O5 160°; C2-C4-O5-C6 -81°; C4-O5-C6-C7 -167°; C2-C4-C12-C13 -41° | 7.0 |

**C=NOC(=O)CCl**

| conformer | shape | ΔE (kJ/mol) |
| --- | --- | --- |
| 1 | C1-N2-O3-C4 180°; N2-O3-C4-O5 -180°; O3-C4-C6-Cl7 -179° | 0.0 |
| 2 | C1-N2-O3-C4 -176°; N2-O3-C4-O5 -174°; O3-C4-C6-Cl7 73° | 1.7 |
| 3 | C1-N2-O3-C4 179°; N2-O3-C4-O5 -1°; O3-C4-C6-Cl7 180° | 1.8 |
| 4 | C1-N2-O3-C4 -175°; N2-O3-C4-O5 -1°; O3-C4-C6-Cl7 -54° | 1.9 |